# Conformers, calculated (isolated molecules, atoms numbered as in the SMILES, hydrogens last, from a machine-learned potential, ±0.1 kcal/mol)

## CS(=O)(=O)c1cnc(Cc2cc3ccccc3cn2)[nH]1

conformer	shape	ΔE (kcal/mol)
1	C1-S2-C5-C6 -88°; N7-C8-C9-C10 -132°; C8-C9-C10-C11 123°; hydrogen bond N20-H···N19 2.21 Å	0.00
2	C1-S2-C5-C6 -85°; N7-C8-C9-C10 137°; C8-C9-C10-C11 -125°; hydrogen bond N20-H···N19 2.22 Å	0.23
3	C1-S2-C5-C6 -84°; N7-C8-C9-C10 141°; C8-C9-C10-C11 -125°; hydrogen bond N20-H···N19 2.20 Å	0.24

## Nc1ccc(CC(=O)/C=C/c2ccco2)cc1

conformer	shape	ΔE (kcal/mol)
1	H18-N1-C2-C3 27°; C4-C5-C6-C7 -115°; C5-C6-C7-O8 -118°; C6-C7-C9-C10 179°; C9-C10-C11-C12 -179°	0.00
2	H18-N1-C2-C3 27°; C4-C5-C6-C7 -115°; C5-C6-C7-O8 -109°; C6-C7-C9-C10 177°; C9-C10-C11-C12 179°	0.00
3	H18-N1-C2-C3 -156°; C4-C5-C6-C7 -113°; C5-C6-C7-O8 -113°; C6-C7-C9-C10 -179°; C9-C10-C11-C12 -178°	0.02
4	H18-N1-C2-C3 -28°; C4-C5-C6-C7 -133°; C5-C6-C7-O8 -106°; C6-C7-C9-C10 -3°; C9-C10-C11-C12 178°	0.56

## CC[C@H]1N[C@H]1N

conformer	shape	ΔE (kcal/mol)
1	C1-C2-C3-N4 81°; N4-C5-N6-H15 -82°	0.00
2	C1-C2-C3-N4 -156°; N4-C5-N6-H15 -83°	0.01
3	C1-C2-C3-N4 76°; N4-C5-N6-H15 20°	0.79
4	C1-C2-C3-N4 -161°; N4-C5-N6-H15 -88°	1.06
5	C1-C2-C3-N4 76°; N4-C5-N6-H15 151°	1.23

## COc1ccn(C#C[C@H]2CC[C@H](CCF)N2B(O)O)n1

conformer	shape	ΔE (kcal/mol)
1	C1-O2-C3-C4 -180°; C11-C12-C13-C14 79°; C12-C13-C14-F15 -68°; C12-N16-B17-O18 -2°; N16-B17-O18-H36 -178°	0.00
2	C1-O2-C3-C4 -179°; C11-C12-C13-C14 73°; C12-C13-C14-F15 64°; C12-N16-B17-O18 178°; N16-B17-O18-H36 -176°	0.64
3	C1-O2-C3-C4 -180°; C11-C12-C13-C14 -57°; C12-C13-C14-F15 -176°; C12-N16-B17-O18 -4°; N16-B17-O18-H36 -178°	1.21
4	C1-O2-C3-C4 179°; C11-C12-C13-C14 77°; C12-C13-C14-F15 -180°; C12-N16-B17-O18 -11°; N16-B17-O18-H36 -5°	2.52
5	C1-O2-C3-C4 1°; C11-C12-C13-C14 78°; C12-C13-C14-F15 -178°; C12-N16-B17-O18 -1°; N16-B17-O18-H36 -177°	3.97

## O=N[C@H](CO)Cc1ccc(C(F)(F)F)cc1

conformer	shape	ΔE (kcal/mol)
1	O1-N2-C3-C4 9°; N2-C3-C4-O5 -72°; C3-C4-O5-H20 74°; N2-C3-C6-C7 -170°; C3-C6-C7-C8 -91°; hydrogen bond O5-H···O1 2.28 Å	0.00
2	O1-N2-C3-C4 -147°; N2-C3-C4-O5 -66°; C3-C4-O5-H20 64°; N2-C3-C6-C7 179°; C3-C6-C7-C8 88°	0.50
3	O1-N2-C3-C4 -5°; N2-C3-C4-O5 71°; C3-C4-O5-H20 -75°; N2-C3-C6-C7 72°; C3-C6-C7-C8 -80°; hydrogen bond O5-H···O1 2.29 Å	1.36
4	O1-N2-C3-C4 1°; N2-C3-C4-O5 67°; C3-C4-O5-H20 -73°; N2-C3-C6-C7 -167°; C3-C6-C7-C8 -107°; hydrogen bond O5-H···O1 2.27 Å	1.37
5	O1-N2-C3-C4 -11°; N2-C3-C4-O5 -74°; C3-C4-O5-H20 154°; N2-C3-C6-C7 -170°; C3-C6-C7-C8 -95°	1.88

## O=C(NC1CCCC1)[C@H]1CCSc2ccccc21

conformer	shape	ΔE (kcal/mol)
1	O1-C2-N3-C4 -3°; C2-N3-C4-C5 -73°; O1-C2-C9-C10 58°	0.00
2	O1-C2-N3-C4 2°; C2-N3-C4-C5 -168°; O1-C2-C9-C10 57°	0.76
3	O1-C2-N3-C4 1°; C2-N3-C4-C5 83°; O1-C2-C9-C10 53°	0.90
4	O1-C2-N3-C4 2°; C2-N3-C4-C5 -57°; O1-C2-C9-C10 53°	1.51